**Computed effects of one substituent (gas phase, 298.15 K, from a machine-learned potential, ±2 kJ/mol)**

Bond dissociation enthalpy

substituent: molecule, product, bond dissociation enthalpy (kJ/mol)
4-methoxyphenyl: COc1ccc(CC(O)(O)SC)cc1, COc1ccc([CH]C(O)(O)SC)cc1 + [H], 373
4-methylphenyl: CSC(O)(O)Cc1ccc(C)cc1, CSC(O)(O)[CH]c1ccc(C)cc1 + [H], 379
methylthio: CSCC(O)(O)SC, CS[CH]C(O)(O)SC + [H], 397
cyclopropyl: CSC(O)(O)CC1CC1, CSC(O)(O)[CH]C1CC1 + [H], 404
methoxy: COCC(O)(O)SC, CO[CH]C(O)(O)SC + [H], 407
H: CSC(C)(O)O, [CH2]C(O)(O)SC + [H], 425

carbamoyl: NC(=O)c1cncc(C(F)(F)F)c1, NC(=O)c1[c]ncc(C(F)(F)F)c1 + [H], 440
hydroxy: Oc1cncc(C(F)(F)F)c1, Oc1[c]ncc(C(F)(F)F)c1 + [H], 445
vinyl: C=Cc1cncc(C(F)(F)F)c1, C=Cc1[c]ncc(C(F)(F)F)c1 + [H], 446
acetyl: CC(=O)c1cncc(C(F)(F)F)c1, CC(=O)c1[c]ncc(C(F)(F)F)c1 + [H], 447
phenyl: FC(F)(F)c1cncc(-c2ccccc2)c1, FC(F)(F)c1cn[c]c(-c2ccccc2)c1 + [H], 448
methoxycarbonyl: COC(=O)c1cncc(C(F)(F)F)c1, COC(=O)c1[c]ncc(C(F)(F)F)c1 + [H], 455
ethynyl: C#Cc1cncc(C(F)(F)F)c1, C#Cc1[c]ncc(C(F)(F)F)c1 + [H], 455
carboxy: O=C(O)c1cncc(C(F)(F)F)c1, O=C(O)c1[c]ncc(C(F)(F)F)c1 + [H], 455

Oxime formation with NO

substituent: molecule, product, reaction enthalpy (kJ/mol)
trifluoromethyl: NCC(=O)c1cccc(C(F)(F)F)c1, NCC(=NO)c1cccc(C(F)(F)F)c1 + O, -38
ethynyl: C#Cc1cccc(C(=O)CN)c1, C#Cc1cccc(C(CN)=NO)c1 + O, -37
vinyl: C=Cc1cccc(C(=O)CN)c1, C=Cc1cccc(C(CN)=NO)c1 + O, -36
H: NCC(=O)c1ccccc1, NCC(=NO)c1ccccc1 + O, -36
isopropyl: CC(C)c1cccc(C(=O)CN)c1, CC(C)c1cccc(C(CN)=NO)c1 + O, -35
tert-butyl: CC(C)(C)c1cccc(C(=O)CN)c1, CC(C)(C)c1cccc(C(CN)=NO)c1 + O, -35
cyclopropyl: NCC(=O)c1cccc(C2CC2)c1, NCC(=NO)c1cccc(C2CC2)c1 + O, -33
phenyl: NCC(=O)c1cccc(-c2ccccc2)c1, NCC(=NO)c1cccc(-c2ccccc2)c1 + O, -31